Computed reaction enthalpies from bond strengths (isolated molecules, 298.15 K, bond dissociation enthalpies in kcal/mol, machine-learned potential, ±0.5 kcal/mol)

CC(N)(C#N)B(O)O + C (methane) → CB(O)O + CC(N)C#N
Broken: B-C in CC(N)(C#N)B(O)O 84.8, C-H in C (methane) 104.7
Formed: B-C in CB(O)O 105.3, C-H in CC(N)C#N 82.9
ΔH = 189.5 - 188.2 = 1.3 kcal/mol

CC(N)(C#N)C(F)(F)F + [H][H] (hydrogen) → N (ammonia) + CC(C#N)C(F)(F)F
Broken: N-C in CC(N)(C#N)C(F)(F)F 79.4, H-H in [H][H] (hydrogen) 104.1
Formed: N-H in N (ammonia) 107.2, C-H in CC(C#N)C(F)(F)F 93.2
ΔH = 183.5 - 200.4 = -16.9 kcal/mol

CC(N)(C#N)C(N)=O + N (ammonia) → NN (hydrazine) + CC(N)(C#N)C=O
Broken: N-C in CC(N)(C#N)C(N)=O 101.6, N-H in N (ammonia) 107.2
Formed: N-N in NN (hydrazine) 65.4, C-H in CC(N)(C#N)C=O 90.6
ΔH = 208.8 - 156.0 = 52.8 kcal/mol